Calculated isomers (gas phase, 298.15 K):

**C6H8O5 (±0.2 kcal/mol)**

{"isomer": "COCC(=O)/C=C(\\O)C(=O)O", "delta_h_relative_to_the_lowest_isomer_listed_kcal_per_mol": 0.0}
{"isomer": "COCC(=O)/C=C(/O)C(=O)O", "delta_h_relative_to_the_lowest_isomer_listed_kcal_per_mol": 0.6}

**C6H5NS (±0.4 kcal/mol)**

{"isomer": "C#CCC(=S)CC#N", "delta_h_relative_to_the_lowest_isomer_listed_kcal_per_mol": 9.6}
{"isomer": "C#C[C@@H](C=C)SC#N", "delta_h_relative_to_the_lowest_isomer_listed_kcal_per_mol": 17.8}
{"isomer": "C1=N[C@@H]1c1cccs1", "delta_h_relative_to_the_lowest_isomer_listed_kcal_per_mol": 0.0}
{"isomer": "C#CC(=S)CCC#N", "delta_h_relative_to_the_lowest_isomer_listed_kcal_per_mol": 8.0}

**C18H26N4O (±0.3 kcal/mol)**

{"isomer": "O=C(N[C@@H]1CCc2cnncc21)N1CC[C@@H]2CCCCC[C@H]2C1", "delta_h_relative_to_the_lowest_isomer_listed_kcal_per_mol": 0.0}
{"isomer": "O=C(N[C@@H]1CCc2cnncc21)N1CC[C@H]2CCCCC[C@H]2C1", "delta_h_relative_to_the_lowest_isomer_listed_kcal_per_mol": 2.4}
{"isomer": "O=C(N[C@@H]1CCc2cnncc21)N1CC[C@H]2CCCCC[C@@H]2C1", "delta_h_relative_to_the_lowest_isomer_listed_kcal_per_mol": 1.0}
{"isomer": "O=C(N[C@@H]1CCc2cnncc21)N1CC[C@@H]2CCCCC[C@@H]2C1", "delta_h_relative_to_the_lowest_isomer_listed_kcal_per_mol": 2.5}

**C14H25N5O (±0.3 kcal/mol)**

{"isomer": "C[C@@H]1CCC[C@](C)([C@H](C)N(C)C(=O)n2ncc(N)n2)C1", "delta_h_relative_to_the_lowest_isomer_listed_kcal_per_mol": 1.2}
{"isomer": "C[C@@H]1CCC[C@](C)([C@@H](C)N(C)C(=O)n2ncc(N)n2)C1", "delta_h_relative_to_the_lowest_isomer_listed_kcal_per_mol": 0.8}
{"isomer": "C[C@@H]1CCC[C@@](C)([C@@H](C)N(C)C(=O)n2ncc(N)n2)C1", "delta_h_relative_to_the_lowest_isomer_listed_kcal_per_mol": 0.0}
{"isomer": "C[C@@H]1CCC[C@@](C)([C@H](C)N(C)C(=O)n2ncc(N)n2)C1", "delta_h_relative_to_the_lowest_isomer_listed_kcal_per_mol": 3.8}

**C14H16O (±0.7 kcal/mol)**

{"isomer": "CC#C[C@@H](CC=O)Cc1ccc(C)cc1", "delta_h_relative_to_the_lowest_isomer_listed_kcal_per_mol": 28.9}
{"isomer": "C=C[C@@H]1C[C@H](c2ccccc2)CCC1=O", "delta_h_relative_to_the_lowest_isomer_listed_kcal_per_mol": 0.0}
{"isomer": "C=C(C)[C@@H]1CC[C@H](c2ccccc2)C1=O", "delta_h_relative_to_the_lowest_isomer_listed_kcal_per_mol": 0.1}
{"isomer": "C=C[C@@H]1CC[C@@H](c2ccc(C)cc2)C1=O", "delta_h_relative_to_the_lowest_isomer_listed_kcal_per_mol": 1.1}
{"isomer": "O=C1[C@@H](c2ccccc2)CC[C@@H]1C1CC1", "delta_h_relative_to_the_lowest_isomer_listed_kcal_per_mol": 9.7}
{"isomer": "C#C[C@@H]1CCC[C@@H](Cc2ccccc2)O1", "delta_h_relative_to_the_lowest_isomer_listed_kcal_per_mol": 33.3}
{"isomer": "C=C[C@@H]1CCC(=O)[C@H](c2ccccc2)C1", "delta_h_relative_to_the_lowest_isomer_listed_kcal_per_mol": 0.4}
{"isomer": "C=CC[C@@H]1CC[C@@H](c2ccccc2)C1=O", "delta_h_relative_to_the_lowest_isomer_listed_kcal_per_mol": 2.5}

**C7H10O (±0.4 kcal/mol)**

{"isomer": "C=C(C)/C=C/[C@@H]1CO1", "delta_h_relative_to_the_lowest_isomer_listed_kcal_per_mol": 22.9}
{"isomer": "CC#C/C=C\\CCO", "delta_h_relative_to_the_lowest_isomer_listed_kcal_per_mol": 24.3}
{"isomer": "C=CC/C=C/C(C)=O", "delta_h_relative_to_the_lowest_isomer_listed_kcal_per_mol": 0.0}

**C10H13ClO3S (±0.2 kcal/mol)**

{"isomer": "C=C[C@@H]1CC[C@@](Cl)(C(=O)OC)[C@@]1(S)C=O", "delta_h_relative_to_the_lowest_isomer_listed_kcal_per_mol": 0.2}
{"isomer": "C=C[C@@H]1CC[C@@](Cl)(C(=O)OC)[C@]1(S)C=O", "delta_h_relative_to_the_lowest_isomer_listed_kcal_per_mol": 2.1}
{"isomer": "C=C[C@@H]1CC[C@](Cl)(C(=O)OC)[C@]1(S)C=O", "delta_h_relative_to_the_lowest_isomer_listed_kcal_per_mol": 0.1}
{"isomer": "C=C[C@@H]1CC[C@](Cl)(C(=O)OC)[C@@]1(S)C=O", "delta_h_relative_to_the_lowest_isomer_listed_kcal_per_mol": 0.0}

**C10H13Cl2FN6O3S (±0.3 kcal/mol)**

{"isomer": "C[C@@]12N[C@@H](CCO)[C@@](F)(/N=C(\\O)n3nc(Cl)nc3NO)[C@]1(Cl)S2", "delta_h_relative_to_the_lowest_isomer_listed_kcal_per_mol": 0.0}
{"isomer": "C[C@@]12N[C@@H](CCO)[C@](F)(/N=C(\\O)n3nc(Cl)nc3NO)[C@]1(Cl)S2", "delta_h_relative_to_the_lowest_isomer_listed_kcal_per_mol": 0.8}